## Computed bonds broken and formed (gas phase, 298.15 K, bond dissociation enthalpies in kJ/mol, machine-learned potential, ±2 kJ/mol)

C=CC(C)(C)COC + ammonia, N → C=CN + COCC(C)C: ΔH 23 kJ/mol
  broken: C-C in C=CC(C)(C)COC 411, N-H in ammonia, N 449
  formed: C-N in C=CN 427, C-H in COCC(C)C 410

NCC1CCOC1=O + hydrogen peroxide, OO → NCO + O=C1OCCC1O: ΔH -221 kJ/mol
  broken: C-C in NCC1CCOC1=O 333, O-O in hydrogen peroxide, OO 210
  formed: C-O in NCO 387, C-O in O=C1OCCC1O 377